Geometry, calculated (isolated molecules, Å, at the energy minimum)

**COC(=O)[C@H]1Cc2[nH]c(C(F)F)cc2[C@@H](B(O)O)C1, C11H14BF2NO4**

Rotational constants (GHz): 0.528, 0.201, 0.155

33
COC(=O)[C@H]1Cc2[nH]c(C(F)F)cc2[C@@H](B(O)O)C1
H 3.047 -1.600 3.139
H 0.356 1.961 -0.478
C 0.629 1.031 -0.979
C -4.248 -1.563 1.465
H -1.285 0.965 -1.985
C -1.307 -0.253 -0.228
H 0.098 -2.552 1.920
N -2.611 -0.659 -0.176
O 2.645 -0.851 2.695
H 1.647 -0.785 -0.471
H 0.710 0.876 1.905
F -5.217 -0.666 1.116
O 2.324 2.397 -1.874
H 3.879 1.896 -3.155
H -1.717 -1.135 2.924
H -0.337 -0.504 -2.126
H 2.680 3.014 -3.823
C 1.435 0.174 0.013
H -4.330 -1.763 2.531
F -4.557 -2.710 0.789
C -0.757 -0.401 1.025
C 0.670 -0.057 1.332
O 0.959 -2.436 2.331
C -1.783 -0.918 1.870
H 3.806 3.578 -2.557
H 2.390 0.652 0.227
C -2.910 -1.066 1.097
B 1.433 -1.169 2.162
C -0.627 0.290 -1.435
C 3.230 2.739 -2.928
O 1.501 0.801 -3.219
H -3.257 -0.658 -0.945
C 1.501 1.375 -2.159

**COC(=O)[C@H]1Cc2c(F)cc(S(N)(=O)=O)nc2[C@@H](O)N1CCO, C12H16FN3O6S**

Rotational constants (GHz): 0.396, 0.162, 0.143

39
COC(=O)[C@H]1Cc2c(F)cc(S(N)(=O)=O)nc2[C@@H](O)N1CCO
H 2.826 -2.523 -3.080
O -0.097 -0.312 4.554
H -3.107 -2.229 -1.342
H 1.093 -2.460 -0.902
H 1.152 -2.028 -3.309
C -0.723 1.208 2.560
H 0.070 2.763 5.436
H 2.573 -0.053 -2.854
H -1.834 -3.412 -1.706
O 2.594 0.242 0.586
C -1.005 -0.942 -2.152
N 1.190 -0.215 -1.242
H -1.614 1.542 -2.125
C -0.651 1.453 -1.627
C 0.356 1.096 0.579
C 2.310 -0.728 -2.026
H 3.163 -0.819 -1.358
O -1.160 -1.587 -0.994
C 1.960 -2.102 -2.571
H 1.338 1.703 5.049
N 0.453 2.102 4.778
C -1.921 1.579 1.979
C 0.051 0.156 -2.080
S -0.641 0.983 4.322
H -2.804 1.760 2.572
H 0.370 0.303 -3.116
H -2.202 -3.004 -0.007
C 1.590 0.761 -0.221
O -1.658 -1.157 -3.142
H -0.042 2.305 -1.936
C -1.926 1.686 0.595
C -2.149 -2.629 -1.022
C -0.784 1.450 -0.141
O -1.907 1.385 4.844
H 2.195 0.059 1.447
O 1.605 -2.985 -1.529
H 1.989 1.677 -0.687
N 0.405 0.962 1.894
F -3.058 2.011 -0.028

**COC(=O)[C@H]1Cc2cc(CS)ccc2S[C@H]1N(C)CN, C14H20N2O2S2**

Rotational constants (GHz): 0.494, 0.158, 0.131

40
COC(=O)[C@H]1Cc2cc(CS)ccc2S[C@H]1N(C)CN
C 1.145 1.176 1.765
C -1.272 -0.659 0.126
H 0.003 0.270 -2.210
H 0.445 1.929 2.149
H -5.497 -2.585 -0.313
H 4.504 -1.021 -1.694
H -4.896 -2.401 2.303
O 2.464 -1.389 -1.602
H -4.754 -0.073 1.746
C 2.030 -0.157 -1.888
H 0.625 0.225 1.738
C -4.117 -2.715 1.612
C -2.049 -1.724 0.581
H 1.980 1.089 2.458
H 2.699 3.457 -1.366
C -3.786 -0.245 1.293
C 2.342 2.843 0.553
H -0.007 -1.884 -1.064
H 1.603 3.647 0.673
N 1.673 1.533 0.452
C 0.647 0.135 -1.336
C -3.033 0.832 0.853
C 3.765 -1.694 -2.120
S -4.876 -3.636 0.233
N 3.211 3.182 -0.540
C 0.720 1.498 -0.641
H -1.667 -2.732 0.457
C 0.080 -0.976 -0.468
H 2.929 2.802 1.469
C -1.778 0.639 0.268
S -0.968 2.103 -0.293
H -3.499 -3.456 2.118
H 0.791 -1.211 0.325
C -3.298 -1.544 1.163
O 2.666 0.636 -2.539
H 1.077 2.197 -1.397
H 3.961 -2.718 -1.825
H 3.772 -1.594 -3.202
H -3.413 1.839 0.964
H 3.775 2.383 -0.800

**COC(=O)[C@H]1Cc2cc[nH]c2C[C@]1(C)B(O)O, C11H16BNO4**

Rotational constants (GHz): 0.702, 0.371, 0.274

33
COC(=O)[C@H]1Cc2cc[nH]c2C[C@]1(C)B(O)O
H 2.645 0.779 -0.607
H 2.146 3.115 -1.996
O 2.551 -2.374 0.825
O -2.506 -1.591 0.520
C -0.881 3.270 -1.021
H 0.813 1.196 1.619
H 0.342 4.857 -1.999
H 2.274 0.242 1.752
H 1.816 -3.363 -1.203
H 1.698 0.013 -1.876
H -2.834 -3.620 0.810
C 0.976 -0.395 0.134
C -1.169 -1.599 0.602
H 0.734 -0.434 2.300
C 0.806 1.774 -1.063
C 1.625 0.537 -0.919
H -2.277 0.759 -0.454
C 0.209 3.867 -1.602
H -2.905 -2.627 2.275
H -4.213 -2.512 1.063
H -1.424 1.061 1.042
C -1.281 0.847 -0.021
H -0.626 -0.787 -1.239
O -0.556 -2.432 1.229
H 2.631 -1.883 1.643
C -0.533 -0.484 -0.190
B 1.629 -1.838 -0.027
C -0.501 1.938 -0.681
N 1.231 2.951 -1.622
C -3.151 -2.663 1.217
H -1.841 3.732 -0.862
O 1.365 -2.516 -1.183
C 1.205 0.183 1.534

**COC(=O)[C@H]1Cc2ccnnc2[C@H]1C(C)C, C12H16N2O2**

Rotational constants (GHz): 1.023, 0.372, 0.317

32
COC(=O)[C@H]1Cc2ccnnc2[C@H]1C(C)C
O 0.660 0.175 2.772
C -3.477 0.265 -2.196
C 1.191 0.565 -0.624
C -2.141 -0.114 -0.303
C 2.798 -1.338 2.828
H -0.240 2.177 -0.870
H 2.006 0.331 0.069
H 0.215 1.885 0.818
H 0.686 -1.478 -1.010
H 3.209 -0.340 2.696
H -4.244 0.372 -0.176
H 2.518 1.472 -2.064
H 1.012 0.860 -2.763
C 0.581 1.900 -0.207
C -1.112 -0.323 -1.231
H 3.548 -2.093 2.625
C 0.724 -0.710 1.956
C -1.637 -0.288 1.098
O 1.750 -1.573 1.880
C 1.788 0.664 -2.024
H 2.287 -0.263 -2.305
H -1.490 0.677 1.585
C -3.381 0.196 -0.802
H -2.316 -0.868 1.721
C -0.290 -0.998 0.884
N -1.259 -0.255 -2.544
H -0.453 -2.077 0.883
H -4.417 0.500 -2.677
H 2.418 -1.434 3.842
H 1.335 2.684 -0.275
C 0.201 -0.618 -0.549
N -2.469 0.046 -3.034

**COC(=O)[C@H]1Cc2cnnnc2[C@H]2CCC[C@@H](S)[C@H]12, C13H17N3O2S**

Rotational constants (GHz): 0.426, 0.338, 0.208

36
COC(=O)[C@H]1Cc2cnnnc2[C@H]2CCC[C@@H](S)[C@H]12
H -1.396 -1.202 -1.047
N 3.866 -0.350 1.541
C 1.803 -1.355 0.074
C -1.973 0.657 0.584
C -1.379 1.118 2.983
H 0.003 1.185 -0.029
O 0.469 1.041 -2.278
H -0.303 -1.154 1.879
H -0.367 -0.960 -5.239
C -0.073 -0.030 -2.179
S -2.852 1.259 -0.893
H 0.992 -0.015 -4.565
C 3.121 -1.580 -0.251
N 2.617 -0.071 1.903
H -2.019 2.278 -1.144
H -2.525 -0.252 0.851
C -2.070 1.652 1.735
C 0.078 0.789 2.696
H -1.448 1.849 3.789
H 0.616 1.697 2.412
H 0.124 -2.623 -0.013
H 0.579 0.402 3.582
C -0.522 0.275 0.281
H -3.119 1.875 1.929
C 0.186 -0.221 1.564
C 0.600 -1.867 -0.641
H -1.898 0.218 3.328
H 0.862 -2.350 -1.581
C 1.601 -0.558 1.195
N 4.129 -1.083 0.480
O -0.399 -0.794 -3.231
H -0.624 0.704 -4.647
H 3.416 -2.168 -1.110
C -0.426 -0.732 -0.882
H -1.595 2.588 1.426
C -0.073 -0.221 -4.504